# Conformers (calculated, gas phase, atoms numbered as in the SMILES, hydrogens last, from a machine-learned potential, ±0.4 kJ/mol)

## C#CCc1ccnc(C(F)F)n1

conformer  shape                               ΔE (kJ/mol)
1          C2-C3-C4-C5 -3°; N7-C8-C9-F10 118°  0.0
2          C2-C3-C4-C5 0°; N7-C8-C9-F10 54°    1.1

18
C#CCc1ccnc(C(F)F)n1 conformer 1, 0.0 kJ/mol
C -0.956 2.185 3.222
C -1.080 1.245 2.479
C -1.224 0.112 1.572
C -0.272 0.117 0.402
C 0.637 1.140 0.152
C 1.445 1.004 -0.964
N 1.372 -0.053 -1.778
C 0.468 -0.967 -1.439
C 0.385 -2.170 -2.347
F 0.692 -3.292 -1.653
F -0.877 -2.317 -2.813
N -0.359 -0.945 -0.400
H -0.857 3.006 3.887
H -1.080 -0.824 2.112
H -2.240 0.079 1.174
H 0.704 1.997 0.803
H 2.175 1.760 -1.221
H 1.067 -2.076 -3.188

18
C#CCc1ccnc(C(F)F)n1 conformer 2, 1.1 kJ/mol
C -2.198 -2.776 -1.908
C -1.251 -2.040 -1.798
C -0.109 -1.144 -1.659
C -0.100 -0.331 -0.389
C -1.081 -0.412 0.587
C -0.931 0.404 1.702
N 0.097 1.235 1.850
C 0.977 1.230 0.852
C 2.152 2.168 0.975
F 2.796 1.962 2.146
F 1.716 3.451 0.974
N 0.943 0.499 -0.256
H -3.029 -3.429 -2.017
H -0.075 -0.450 -2.500
H 0.820 -1.714 -1.697
H -1.921 -1.080 0.480
H -1.659 0.391 2.503
H 2.853 2.034 0.155

## COCc1cccc(S(C)(=O)=O)c1

conformer  shape                                                   ΔE (kJ/mol)
1          C1-O2-C3-C4 70°; O2-C3-C4-C5 45°; C7-C8-S9-C10 89°      0.0
2          C1-O2-C3-C4 180°; O2-C3-C4-C5 6°; C7-C8-S9-C10 -89°     0.6
3          C1-O2-C3-C4 179°; O2-C3-C4-C5 -9°; C7-C8-S9-C10 -90°    0.8
4          C1-O2-C3-C4 72°; O2-C3-C4-C5 -152°; C7-C8-S9-C10 -93°   0.9
5          C1-O2-C3-C4 -176°; O2-C3-C4-C5 -133°; C7-C8-S9-C10 99°  1.9

## O=C(N[C@@]12CSCC[C@@H]1N[C@@H]1CSCC[C@@H]12)c1ccnnc1

conformer  shape                                                    ΔE (kJ/mol)
1          O1-C2-N3-C4 -7°; C2-N3-C4-C5 180°; O1-C2-C17-C18 20°     0.0
2          O1-C2-N3-C4 9°; C2-N3-C4-C5 55°; O1-C2-C17-C18 152°      6.9
3          O1-C2-N3-C4 9°; C2-N3-C4-C5 60°; O1-C2-C17-C18 -20°      7.8
4          O1-C2-N3-C4 -6°; C2-N3-C4-C5 -179°; O1-C2-C17-C18 -174°  9.8
5          O1-C2-N3-C4 -3°; C2-N3-C4-C5 62°; O1-C2-C17-C18 19°      10.6

## O=C(N[C@@]12CSCC[C@@H]1N[C@@H]1CSCC[C@H]12)c1ccnnc1

conformer  shape                                                    ΔE (kJ/mol)
1          O1-C2-N3-C4 -11°; C2-N3-C4-C5 -176°; O1-C2-C17-C18 158°  0.0
2          O1-C2-N3-C4 -3°; C2-N3-C4-C5 -67°; O1-C2-C17-C18 -16°    0.0
3          O1-C2-N3-C4 -2°; C2-N3-C4-C5 48°; O1-C2-C17-C18 22°      5.2
4          O1-C2-N3-C4 12°; C2-N3-C4-C5 43°; O1-C2-C17-C18 24°      5.9
5          O1-C2-N3-C4 8°; C2-N3-C4-C5 46°; O1-C2-C17-C18 151°      8.5

## O=C(N[C@@]12CSCC[C@@H]1N[C@H]1CSCC[C@@H]12)c1ccnnc1

conformer  shape                                                                                                                                                     ΔE (kJ/mol)
1          O1-C2-N3-C4 -6°; C2-N3-C4-C5 175°; O1-C2-C17-C18 17°; N3 on C4 axial; C16 on C4 equatorial; N10 on C9 axial; N10 on C11 equatorial; C4 on C16 equatorial  0.0
2          O1-C2-N3-C4 -7°; C2-N3-C4-C5 -176°; O1-C2-C17-C18 -165°                                                                                                   2.2
3          O1-C2-N3-C4 9°; C2-N3-C4-C5 50°; O1-C2-C17-C18 -22°; N3 on C4 axial; C16 on C4 equatorial; N10 on C9 axial; N10 on C11 equatorial; C4 on C16 equatorial   9.5
4          O1-C2-N3-C4 8°; C2-N3-C4-C5 54°; O1-C2-C17-C18 24°                                                                                                        15.0
5          O1-C2-N3-C4 6°; C2-N3-C4-C5 67°; O1-C2-C17-C18 154°                                                                                                       16.2

## FC(F)(F)OCOCOCc1ccco1

conformer  shape                                                                                      ΔE (kJ/mol)
1          F1-C2-O5-C6 176°; C2-O5-C6-O7 150°; O5-C6-O7-C8 -76°; C6-O7-C8-O9 -69°; O7-C8-O9-C10 -66°  0.0
2          F1-C2-O5-C6 -58°; C2-O5-C6-O7 -135°; O5-C6-O7-C8 76°; C6-O7-C8-O9 61°; O7-C8-O9-C10 64°    1.3
3          F1-C2-O5-C6 -175°; C2-O5-C6-O7 -154°; O5-C6-O7-C8 75°; C6-O7-C8-O9 67°; O7-C8-O9-C10 68°   3.1
4          F1-C2-O5-C6 175°; C2-O5-C6-O7 163°; O5-C6-O7-C8 -92°; C6-O7-C8-O9 61°; O7-C8-O9-C10 65°    3.3
5          F1-C2-O5-C6 -59°; C2-O5-C6-O7 -85°; O5-C6-O7-C8 -85°; C6-O7-C8-O9 63°; O7-C8-O9-C10 68°    6.4